# Computed conformers (isolated molecules, atoms numbered as in the SMILES, hydrogens last, from a machine-learned potential, ±0.004 eV)

## O=[N+]([O-])/C(=C\F)c1snnc1CS

{"conformer": "1", "shape": "O1-N2-C4-C5 22°; N2-C4-C7-S8 55°; N10-C11-C12-S13 85°; C11-C12-S13-H17 -56°", "energy_above_the_lowest_ev": 0.000}
{"conformer": "2", "shape": "O1-N2-C4-C5 41°; N2-C4-C7-S8 91°; N10-C11-C12-S13 94°; C11-C12-S13-H17 -61°", "energy_above_the_lowest_ev": 0.017}
{"conformer": "3", "shape": "O1-N2-C4-C5 -21°; N2-C4-C7-S8 134°; N10-C11-C12-S13 133°; C11-C12-S13-H17 -61°", "energy_above_the_lowest_ev": 0.033}
{"conformer": "4", "shape": "O1-N2-C4-C5 -118°; N2-C4-C7-S8 -116°; N10-C11-C12-S13 87°; C11-C12-S13-H17 -60°", "energy_above_the_lowest_ev": 0.070}
{"conformer": "5", "shape": "O1-N2-C4-C5 35°; N2-C4-C7-S8 114°; N10-C11-C12-S13 132°; C11-C12-S13-H17 92°", "energy_above_the_lowest_ev": 0.071}

## O=[N+]([O-])/C(=C\c1ccc2cccnc2n1)c1cncc(O)c1

{"conformer": "1", "shape": "O1-N2-C4-C5 107°; C4-C5-C6-C7 -23°; N2-C4-C16-C17 154°; C19-C20-O21-H31 0°", "energy_above_the_lowest_ev": 0.000}
{"conformer": "2", "shape": "O1-N2-C4-C5 73°; C4-C5-C6-C7 26°; N2-C4-C16-C17 24°; C19-C20-O21-H31 0°", "energy_above_the_lowest_ev": 0.010}
{"conformer": "3", "shape": "O1-N2-C4-C5 96°; C4-C5-C6-C7 178°; N2-C4-C16-C17 152°; C19-C20-O21-H31 -178°", "energy_above_the_lowest_ev": 0.011}
{"conformer": "4", "shape": "O1-N2-C4-C5 -102°; C4-C5-C6-C7 -169°; N2-C4-C16-C17 -152°; C19-C20-O21-H31 178°", "energy_above_the_lowest_ev": 0.013}
{"conformer": "5", "shape": "O1-N2-C4-C5 76°; C4-C5-C6-C7 20°; N2-C4-C16-C17 24°; C19-C20-O21-H31 180°", "energy_above_the_lowest_ev": 0.027}

## O=[N+]([O-])/C(=C\n1cnnc1Br)S(=O)(=O)CO

{"conformer": "1", "shape": "O1-N2-C4-C5 44°; C4-C5-N6-C7 10°; N2-C4-S12-O13 38°; C4-S12-C15-O16 -65°; S12-C15-O16-H21 -63°", "energy_above_the_lowest_ev": 0.000}
{"conformer": "2", "shape": "O1-N2-C4-C5 126°; C4-C5-N6-C7 -5°; N2-C4-S12-O13 -178°; C4-S12-C15-O16 40°; S12-C15-O16-H21 -85°", "energy_above_the_lowest_ev": 0.060}
{"conformer": "3", "shape": "O1-N2-C4-C5 -144°; C4-C5-N6-C7 -139°; N2-C4-S12-O13 39°; C4-S12-C15-O16 -66°; S12-C15-O16-H21 -62°", "energy_above_the_lowest_ev": 0.112}
{"conformer": "4", "shape": "O1-N2-C4-C5 -42°; C4-C5-N6-C7 138°; N2-C4-S12-O13 -178°; C4-S12-C15-O16 36°; S12-C15-O16-H21 -84°", "energy_above_the_lowest_ev": 0.155}